# Calculated bond strengths (isolated molecules, 298.15 K, from a machine-learned potential, ±0.02 eV)

## CCC(C)(C)CC(C)=O

bond: radicals formed; bond dissociation enthalpy (eV)
- C-H: [CH2]C(C)(CC)CC(C)=O + [H] (hydrogen atom); 4.425
- C-H: [CH2]CC(C)(C)CC(C)=O + [H] (hydrogen atom); 4.370
- C-H: C[CH]C(C)(C)CC(C)=O + [H] (hydrogen atom); 4.287
- C-H: [CH2]C(=O)CC(C)(C)CC + [H] (hydrogen atom); 4.182
- C-H: CCC(C)(C)[CH]C(C)=O + [H] (hydrogen atom); 3.990
- C-C: [CH3] (methyl radical) + [CH2]C(C)(C)CC(C)=O; 3.876
- C-C: CC[C](C)CC(C)=O + [CH3] (methyl radical); 3.722
- C-C: [CH2]C (ethyl radical) + C[C](C)CC(C)=O; 3.645
- C-C: [CH2]C(C)(C)CC + C[C]=O (acetyl radical); 3.618
- C-C: CCC(C)(C)C[C]=O + [CH3] (methyl radical); 3.613
- C-C: CC[C](C)C + [CH2]C(C)=O; 3.475

## CCC(C)(C)CCO

- O-H: CCC(C)(C)CC[O] + [H] (hydrogen atom); 4.534
- C-H: [CH2]C(C)(CC)CCO + [H] (hydrogen atom); 4.413
- C-H: [CH2]CC(C)(C)CCO + [H] (hydrogen atom); 4.375
- C-H: CCC(C)(C)[CH]CO + [H] (hydrogen atom); 4.302
- C-H: C[CH]C(C)(C)CCO + [H] (hydrogen atom); 4.268
- C-H: CCC(C)(C)C[CH]O + [H] (hydrogen atom); 4.072
- C-O: [CH2]CC(C)(C)CC + [OH] (hydroxyl radical); 4.030
- C-C: [CH3] (methyl radical) + [CH2]C(C)(C)CCO; 3.855
- C-C: [CH2]C(C)(C)CC + [CH2]O; 3.722
- C-C: CC[C](C)CCO + [CH3] (methyl radical); 3.707
- C-C: CC[C](C)C + [CH2]CO; 3.696
- C-C: [CH2]C (ethyl radical) + C[C](C)CCO; 3.659

## CCC(C)(C)CO

- O-H: CCC(C)(C)C[O] + [H] (hydrogen atom); 4.513
- C-H: [CH2]C(C)(CC)CO + [H] (hydrogen atom); 4.404
- C-H: [CH2]CC(C)(C)CO + [H] (hydrogen atom); 4.363
- C-H: C[CH]C(C)(C)CO + [H] (hydrogen atom); 4.258
- C-H: CCC(C)(C)[CH]O + [H] (hydrogen atom); 4.130
- C-O: [CH2]C(C)(C)CC + [OH] (hydroxyl radical); 4.125
- C-C: [CH3] (methyl radical) + [CH2]C(C)(C)CO; 3.841
- C-C: CC[C](C)CO + [CH3] (methyl radical); 3.789
- C-C: [CH2]C (ethyl radical) + C[C](C)CO; 3.714
- C-C: CC[C](C)C + [CH2]O; 3.634

## CCC(C)(C)COC

- C-H: [CH2]C(C)(CC)COC + [H] (hydrogen atom); 4.423
- C-H: [CH2]CC(C)(C)COC + [H] (hydrogen atom); 4.367
- C-H: C[CH]C(C)(C)COC + [H] (hydrogen atom); 4.311
- C-H: [CH2]OCC(C)(C)CC + [H] (hydrogen atom); 4.167
- C-H: CCC(C)(C)[CH]OC + [H] (hydrogen atom); 4.141
- C-C: [CH3] (methyl radical) + [CH2]C(C)(C)COC; 3.879
- C-C: CC[C](C)COC + [CH3] (methyl radical); 3.822
- C-O: [CH2]C(C)(C)CC + C[O] (methoxy radical); 3.782
- C-C: [CH2]C (ethyl radical) + COC[C](C)C; 3.757
- C-C: CC[C](C)C + [CH2]OC; 3.654
- C-O: CCC(C)(C)C[O] + [CH3] (methyl radical); 3.610

## CCC(C)(C)Cc1ccccc1

- C-H: CCC(C)(C)Cc1cc[c]cc1 + [H] (hydrogen atom); 4.894
- C-H: CCC(C)(C)Cc1c[c]ccc1 + [H] (hydrogen atom); 4.874
- C-H: CCC(C)(C)Cc1[c]cccc1 + [H] (hydrogen atom); 4.871
- C-C: [CH2]C(C)(C)CC + [c]1ccccc1 (phenyl radical); 4.490
- C-H: [CH2]C(C)(CC)Cc1ccccc1 + [H] (hydrogen atom); 4.416
- C-H: [CH2]CC(C)(C)Cc1ccccc1 + [H] (hydrogen atom); 4.360
- C-H: C[CH]C(C)(C)Cc1ccccc1 + [H] (hydrogen atom); 4.275
- C-H: CCC(C)(C)[CH]c1ccccc1 + [H] (hydrogen atom); 3.959
- C-C: [CH3] (methyl radical) + [CH2]C(C)(C)Cc1ccccc1; 3.861
- C-C: CC[C](C)Cc1ccccc1 + [CH3] (methyl radical); 3.768
- C-C: [CH2]C (ethyl radical) + C[C](C)Cc1ccccc1; 3.688
- C-C: CC[C](C)C + [CH2]c1ccccc1 (benzyl radical); 3.233

## CCC(C)(C)Cl

- C-H: [CH2]C(C)(Cl)CC + [H] (hydrogen atom); 4.408
- C-H: [CH2]CC(C)(C)Cl + [H] (hydrogen atom); 4.392
- C-H: C[CH]C(C)(C)Cl + [H] (hydrogen atom); 4.244
- C-C: [CH3] (methyl radical) + [CH2]C(C)(C)Cl; 3.867
- C-C: CC[C](C)Cl + [CH3] (methyl radical); 3.796
- C-C: [CH2]C (ethyl radical) + C[C](C)Cl; 3.747
- C-Cl: CC[C](C)C + [Cl] (chlorine atom); 3.716

## CCC(C)(C)F

- C-F: CC[C](C)C + [F] (fluorine atom); 5.064
- C-H: [CH2]C(C)(F)CC + [H] (hydrogen atom); 4.483
- C-H: [CH2]CC(C)(C)F + [H] (hydrogen atom); 4.393
- C-H: C[CH]C(C)(C)F + [H] (hydrogen atom); 4.324
- C-C: [CH3] (methyl radical) + [CH2]C(C)(C)F; 3.936
- C-C: CC[C](C)F + [CH3] (methyl radical); 3.930
- C-C: [CH2]C (ethyl radical) + C[C](C)F; 3.870

## CCC(C)(C)NC(C)=O

- N-H: CCC(C)(C)[N]C(C)=O + [H] (hydrogen atom); 4.661
- C-H: [CH2]C(C)(CC)NC(C)=O + [H] (hydrogen atom); 4.457
- C-H: [CH2]CC(C)(C)NC(C)=O + [H] (hydrogen atom); 4.374
- C-H: C[CH]C(C)(C)NC(C)=O + [H] (hydrogen atom); 4.301
- C-H: [CH2]C(=O)NC(C)(C)CC + [H] (hydrogen atom); 4.268
- C-N: CCC(C)(C)[NH] + C[C]=O (acetyl radical); 4.146
- C-N: CC[C](C)C + CC([NH])=O; 4.094
- C-C: [CH3] (methyl radical) + [CH2]C(C)(C)NC(C)=O; 3.937
- C-C: CCC(C)(C)N[C]=O + [CH3] (methyl radical); 3.770
- C-C: CC[C](C)NC(C)=O + [CH3] (methyl radical); 3.661
- C-C: [CH2]C (ethyl radical) + C[C](C)NC(C)=O; 3.620